Computed enthalpies of isomers (gas phase, 298.15 K)

**C12H18O2Si (±1 kJ/mol)**

{"isomer": "C=CO[C@H](/C=C\\[Si](C)(C)C)c1ccco1", "enthalpy_above_the_lowest_of_these_kj_per_mol": 7.4}
{"isomer": "C=CO[C@H](/C=C/[Si](C)(C)C)c1ccco1", "enthalpy_above_the_lowest_of_these_kj_per_mol": 0.0}

**C9H19BN2O2 (±1 kJ/mol)**

{"isomer": "OB(O)[C@H]1CCCCC[C@@H]2NCN[C@@H]21", "enthalpy_above_the_lowest_of_these_kj_per_mol": 33.8}
{"isomer": "OB(O)[C@H]1CCCCC[C@H]2NCN[C@@H]21", "enthalpy_above_the_lowest_of_these_kj_per_mol": 26.4}
{"isomer": "OB(O)[C@H]1CCCCC[C@@H]2NCN[C@H]21", "enthalpy_above_the_lowest_of_these_kj_per_mol": 4.4}
{"isomer": "OB(O)[C@H]1CCCCC[C@H]2NCN[C@H]21", "enthalpy_above_the_lowest_of_these_kj_per_mol": 0.0}

**C9H9BrO3 (±2 kJ/mol)**

{"isomer": "COC(=O)c1cc(Br)c(C2CC2)o1", "enthalpy_above_the_lowest_of_these_kj_per_mol": 135.6}
{"isomer": "COC(=O)c1cccc(Br)c1OC", "enthalpy_above_the_lowest_of_these_kj_per_mol": 52.4}
{"isomer": "CC(=O)Oc1cccc(OCBr)c1", "enthalpy_above_the_lowest_of_these_kj_per_mol": 19.4}
{"isomer": "COC(=O)c1cc(Br)cc(CO)c1", "enthalpy_above_the_lowest_of_these_kj_per_mol": 0.0}

**C14H11NO2 (±1.1 kJ/mol)**

{"isomer": "CC#C[C@H](O)/C=C\\C(=O)c1ccc(C#N)cc1", "enthalpy_above_the_lowest_of_these_kj_per_mol": 4.3}
{"isomer": "CC#C[C@H](O)/C=C/C(=O)c1ccc(C#N)cc1", "enthalpy_above_the_lowest_of_these_kj_per_mol": 0.0}